A distorted molecule: computed positions (Å) and forces (kcal/mol/Å, ±0.2); atoms in the order of the SMILES, hydrogens last

## C=C[C@@H](C=O)CN

Energy above the relaxed shape: 6.9 kcal/mol

Positions:
C1 0.853 1.933 -1.462
C2 -0.064 1.177 -0.895
C3 0.222 0.119 0.157
C4 -0.237 0.620 1.458
O5 -1.183 0.109 2.121
C6 -0.357 -1.225 -0.214
N7 0.014 -2.242 0.757
H8 0.597 2.699 -2.195
H9 1.860 1.817 -1.264
H10 -1.137 1.343 -1.071
H11 1.320 -0.010 0.250
H12 0.269 1.506 1.886
H13 -0.047 -1.536 -1.176
H14 -1.448 -1.118 -0.271
H15 -0.237 -3.203 0.381
H16 -0.509 -2.094 1.616

Forces:
C1 -30.3 21.3 -26.4
C2 -26.0 -10.0 20.4
C3 29.7 -3.8 -26.8
C4 -65.6 -20.1 67.2
O5 56.4 29.3 -41.6
C6 -32.0 -0.7 24.0
N7 -2.9 -38.8 -9.1
H8 -1.0 -5.5 6.2
H9 44.0 -7.1 10.1
H10 12.4 -1.7 -3.5
H11 -7.8 4.6 -1.7
H12 -0.7 -4.0 -6.4
H13 14.2 -3.0 -22.7
H14 -0.3 2.9 -1.9
H15 8.7 40.1 18.0
H16 1.3 -3.4 -5.8